**Reaction energies, calculated (isolated molecules, 298.15 K, ±0.7 kcal/mol)**

reaction: reaction enthalpy (kcal/mol)
CC(=O)OC(C)=Cc1ccc(F)cc1 + [H][H] (hydrogen) → CC(=O)OC(C)Cc1ccc(F)cc1: -28.9
CC(=O)OC(C)=Cc1ccc(F)cc1 + ClCl (chlorine) → CC(=O)OC(=Cc1ccc(F)cc1)CCl + Cl (hydrogen chloride): -26.3
CC1(c2cccs2)OCCO1 + ClCl (chlorine) → CC1(c2cc(Cl)cs2)OCCO1 + Cl (hydrogen chloride): -27.9
CC1(c2cccs2)OCCO1 + ClCl (chlorine) → CC1(c2sccc2Cl)OCCO1 + Cl (hydrogen chloride): -27.3
COC(=O)c1cc(C#N)oc1S + O (water) → COC(=O)c1cc(C(N)=O)oc1S: -22.7
COC(=O)c1cc(C#N)oc1S + C (methane) → C#N (hydrogen cyanide) + COC(=O)c1cc(C)oc1S: 2.8